Tautomers, calculated (isolated molecules, 298.15 K, ±0.4 kcal/mol)

{"tautomer_a": "CC(=O)OC(O)C(C)=O", "tautomer_b": "CC(=O)OC(=O)C(C)O", "delta_h_a_to_b_kcal_per_mol": -2.1, "delta_g_a_to_b_kcal_per_mol": -1.7}
{"tautomer_a": "CC(=O)OC(O)C(C)=O", "tautomer_b": "C=C(O)OC(=O)C(C)O", "delta_h_a_to_b_kcal_per_mol": 15.7, "delta_g_a_to_b_kcal_per_mol": 17.0}
{"tautomer_a": "CC(=O)OC(O)C(C)=O", "tautomer_b": "C=C(O)OC(O)=C(C)O", "delta_h_a_to_b_kcal_per_mol": 37.1, "delta_g_a_to_b_kcal_per_mol": 38.2}
{"tautomer_a": "CC(=O)OC(O)C(C)=O", "tautomer_b": "C=C(O)C(O)OC(C)=O", "delta_h_a_to_b_kcal_per_mol": 9.6, "delta_g_a_to_b_kcal_per_mol": 10.6}
{"tautomer_a": "CCC(O)C(C)=O", "tautomer_b": "CCC(=O)C(C)O", "delta_h_a_to_b_kcal_per_mol": 0.2, "delta_g_a_to_b_kcal_per_mol": 0.1}
{"tautomer_a": "CCC(O)C(C)=O", "tautomer_b": "CC=C(O)C(C)O", "delta_h_a_to_b_kcal_per_mol": 11.4, "delta_g_a_to_b_kcal_per_mol": 11.3}
{"tautomer_a": "CCC(O)C(C)=O", "tautomer_b": "C=C(O)C(O)CC", "delta_h_a_to_b_kcal_per_mol": 13.3, "delta_g_a_to_b_kcal_per_mol": 13.6}
{"tautomer_a": "CCC(O)C(C)=O", "tautomer_b": "CCC(O)=C(C)O", "delta_h_a_to_b_kcal_per_mol": 14.3, "delta_g_a_to_b_kcal_per_mol": 13.3}
{"tautomer_a": "COC(=O)C(O)C(C)=O", "tautomer_b": "COC(O)C(=O)C(C)=O", "delta_h_a_to_b_kcal_per_mol": 17.5, "delta_g_a_to_b_kcal_per_mol": 17.0}
{"tautomer_a": "COC(=O)C(O)C(C)=O", "tautomer_b": "COC(=O)C(=O)C(C)O", "delta_h_a_to_b_kcal_per_mol": 5.4, "delta_g_a_to_b_kcal_per_mol": 5.6}
{"tautomer_a": "COC(=O)C(O)C(C)=O", "tautomer_b": "C=C(O)C(O)=C(O)OC", "delta_h_a_to_b_kcal_per_mol": 32.6, "delta_g_a_to_b_kcal_per_mol": 33.4}
{"tautomer_a": "COC(=O)C(O)C(C)=O", "tautomer_b": "COC(=O)C(O)=C(C)O", "delta_h_a_to_b_kcal_per_mol": 0.2, "delta_g_a_to_b_kcal_per_mol": 0.8}
{"tautomer_a": "COC(O)C(=O)CO", "tautomer_b": "COC(O)=C(O)CO", "delta_h_a_to_b_kcal_per_mol": 11.5, "delta_g_a_to_b_kcal_per_mol": 11.5}
{"tautomer_a": "COC(O)C(=O)CO", "tautomer_b": "COC(O)C(O)C=O", "delta_h_a_to_b_kcal_per_mol": 0.6, "delta_g_a_to_b_kcal_per_mol": 1.3}
{"tautomer_a": "COC(O)C(=O)CO", "tautomer_b": "COC(=O)C(O)CO", "delta_h_a_to_b_kcal_per_mol": -15.8, "delta_g_a_to_b_kcal_per_mol": -15.3}
{"tautomer_a": "COC(O)C(=O)CO", "tautomer_b": "COC(O)C(O)=CO", "delta_h_a_to_b_kcal_per_mol": 7.7, "delta_g_a_to_b_kcal_per_mol": 8.2}